Isomers, computed (gas phase, 298.15 K, from a machine-learned potential, ±0.012 eV)

C12H10N2O3

{"isomer": "COC(=O)c1cc(/C=C\\c2ccccn2)on1", "enthalpy_above_the_lowest_of_these_ev": 0.184}
{"isomer": "COC(=O)c1cc(/C=C/c2ccccn2)on1", "enthalpy_above_the_lowest_of_these_ev": 0.000}

C18H19FN2O2

{"isomer": "C[C@H](c1ccccc1)[C@@H]1CC[C@@H](C(=O)Oc2cc(F)cnn2)C1", "enthalpy_above_the_lowest_of_these_ev": 0.000}
{"isomer": "C[C@H](c1ccccc1)[C@@H]1CC[C@H](C(=O)Oc2cc(F)cnn2)C1", "enthalpy_above_the_lowest_of_these_ev": 0.008}
{"isomer": "C[C@H](c1ccccc1)[C@H]1CC[C@@H](C(=O)Oc2cc(F)cnn2)C1", "enthalpy_above_the_lowest_of_these_ev": 0.013}
{"isomer": "C[C@H](c1ccccc1)[C@H]1CC[C@H](C(=O)Oc2cc(F)cnn2)C1", "enthalpy_above_the_lowest_of_these_ev": 0.013}

C16H29N3O

{"isomer": "CO[C@H]1CCCC[C@](CCCc2ccn[nH]2)(N(C)C)C1", "enthalpy_above_the_lowest_of_these_ev": 0.000}
{"isomer": "CO[C@H]1CCCC[C@@](CCCc2ccn[nH]2)(N(C)C)C1", "enthalpy_above_the_lowest_of_these_ev": 0.118}

C7H12O2S

{"isomer": "C=C[C@H](O)OC/C=C\\SC", "enthalpy_above_the_lowest_of_these_ev": 0.020}
{"isomer": "C=C[C@H](O)OC/C=C/SC", "enthalpy_above_the_lowest_of_these_ev": 0.000}